**Proton affinities of C=C(OCC)C1CCCC1, calculated (gas phase, 298.15 K, ±0.5 kcal/mol)**

{"ion_formed": "C=C([OH+]CC)C1CCCC1", "atom": "O", "proton_affinity_kcal_per_mol": 193.2}